# Conformers of Cl[C@@H]1CNCC[C@@H](Cc2ncncn2)[C@@H]2NCNC[C@@H]21 (calculated, gas phase, atoms numbered as in the SMILES, hydrogens last, ±0.4 kJ/mol)

conformer: shape | energy above the lowest (kJ/mol)
1: C6-C7-C8-C9 -67°; C7-C8-C9-N10 130°; C7 on C15 equatorial; C2 on C20 axial | 0.00
2: C6-C7-C8-C9 -166°; C7-C8-C9-N10 47°; C7 on C15 equatorial; C2 on C20 axial | 0.63
3: C6-C7-C8-C9 -62°; C7-C8-C9-N10 120°; C7 on C15 equatorial; C2 on C20 axial | 15.46
4: C6-C7-C8-C9 56°; C7-C8-C9-N10 80°; C7 on C15 equatorial; C2 on C20 axial | 22.29
5: C6-C7-C8-C9 69°; C7-C8-C9-N10 -17°; C7 on C15 equatorial; C2 on C20 axial | 24.16